Calculated isomers (gas phase, 298.15 K)

C9H16O2 (±0.009 eV)

isomer: ΔH relative to the lowest isomer listed (eV)
C=C[C@@H](O)O/C=C\C(C)(C)C: 0.063
C=C[C@@H](O)O/C=C/C(C)(C)C: 0.000

C17H16 (±0.012 eV)

C(=C(\c1ccccc1)C1CC1)/c1ccccc1: 0.024
C(=C(/c1ccccc1)C1CC1)/c1ccccc1: 0.000

C6H7F (±0.007 eV)

CC#CC/C=C\F: 0.008
CC#CC/C=C/F: 0.000

C6H8N2OS (±0.02 eV)

CNC(=O)Nc1cccs1: 0.402
CC(=O)Nc1cscc1N: 0.357
CC(=O)Nc1csc(C)n1: 0.000
CSc1nccc(CO)n1: 0.870
N#C[C@@H]1CCN(S)C(=O)C1: 1.063

C11H11ClO4S (±0.03 eV)

CS(=O)(=O)/C(O)=C/C(=O)Cc1ccc(Cl)cc1: 0.432
C[S@@](=O)CC(=O)OC(=O)Cc1ccc(Cl)cc1: 0.000
CS(=O)(=O)C(=O)/C=C/[C@@H](O)c1ccc(Cl)cc1: 1.016

C9H11BrN4O5S (±0.013 eV)

CN(C)c1onc2c1C[C@@H]([N+](=O)[O-])S[C@]2(Br)NC(=O)O: 0.064
CN(C)c1onc2c1C[C@@H]([N+](=O)[O-])S[C@@]2(Br)NC(=O)O: 0.000